## Computed bonds broken and formed (gas phase, 298.15 K, bond dissociation enthalpies in kJ/mol, ±2 kJ/mol)

Clc1nccnn1 + ClCl (chlorine) → Cl (hydrogen chloride) + Clc1cnnc(Cl)n1
Broken: H-C in Clc1nccnn1 444.1, Cl-Cl in ClCl (chlorine) 242.0
Formed: H-Cl in Cl (hydrogen chloride) 431.1, C-Cl in Clc1cnnc(Cl)n1 378.3
ΔH = 686.1 - 809.4 = -123.3 kJ/mol